Geometry (computed, gas phase, Å, at the energy minimum)

C[Si](C)(C)CSC(=O)COC(F)(F)F, C7H13F3O2SSi

Rotational constants (GHz): 0.994, 0.279, 0.260

27
C[Si](C)(C)CSC(=O)COC(F)(F)F C7H13F3O2SSi
F -0.944 -0.063 -4.570
H -0.911 1.365 1.659
O -0.857 1.561 -3.156
H 0.953 -1.771 3.792
H 1.540 -0.584 -0.296
H -0.825 -2.552 -0.038
F 0.644 -0.087 -3.109
H 0.042 -3.394 1.244
H -1.597 -2.811 1.528
H 2.056 0.382 1.088
H 2.397 -1.353 1.037
C -0.244 1.879 -0.800
Si 0.044 -0.953 1.640
C -0.124 0.696 -3.875
F 0.700 1.320 -4.723
H -0.529 3.365 -2.289
S -1.451 0.634 -0.531
H 0.939 2.399 -2.493
H -2.196 0.149 1.644
C 1.660 -0.588 0.788
C 0.264 -0.979 3.494
C -0.118 2.361 -2.235
O 0.436 2.386 0.060
H 0.669 -0.033 3.854
C -1.213 0.402 1.245
C -0.650 -2.576 1.039
H -0.684 -1.155 4.004

C[Si](C)(C)CSC(=O)CS(C)(=O)=O, C7H16O3S2Si

Rotational constants (GHz): 1.419, 0.233, 0.225

29
C[Si](C)(C)CSC(=O)CS(C)(=O)=O C7H16O3S2Si
H -1.096 -2.856 -0.849
H -0.211 1.908 4.053
O 0.395 -4.672 -2.392
C 0.494 1.480 3.339
H -1.409 -2.898 -3.531
H 0.536 0.405 3.518
C -1.710 1.114 1.247
H -0.334 -1.462 -3.590
H -2.012 1.281 0.213
H 0.490 -3.193 -0.109
H 1.032 1.336 -0.623
O 1.956 -2.745 -2.558
H 0.022 -2.902 -4.600
C -0.033 -2.622 -0.876
H -0.334 3.915 0.253
O -0.409 -0.332 -1.437
C -0.391 -2.543 -3.660
H -0.758 4.185 1.943
H -1.712 0.039 1.428
H 1.479 1.896 3.554
C -0.046 3.689 1.281
S 1.311 -0.710 0.523
H 0.936 4.130 1.459
Si -0.032 1.849 1.587
C 0.172 -1.130 -0.734
H -2.459 1.563 1.901
C 1.245 1.091 0.418
S 0.628 -3.259 -2.413
H 2.250 1.441 0.654

C[Si](C)(C)CSC(=O)Cc1ccc(Cl)cc1, C12H17ClOSSi

Rotational constants (GHz): 0.554, 0.223, 0.188

33
C[Si](C)(C)CSC(=O)Cc1ccc(Cl)cc1 C12H17ClOSSi
H 2.597 -0.978 -1.675
C -0.548 0.127 -3.625
H -1.886 2.518 3.342
H 1.478 -3.009 -1.013
Cl 0.680 2.281 -4.695
C 1.190 1.732 2.484
Si -0.437 0.856 2.217
H -0.128 -3.416 -1.654
H -1.228 2.195 0.310
H -1.954 0.582 0.277
C -1.035 1.133 0.474
C 0.629 0.859 -3.708
S 0.965 -1.721 1.321
C 1.766 0.469 -3.015
H 1.565 1.578 3.497
H 2.671 1.054 -3.091
H 1.945 1.369 1.786
H -2.658 0.934 3.313
H -0.291 0.816 -0.259
C -0.191 -2.197 0.076
C -0.164 -0.988 2.526
H -1.499 -1.580 -2.749
H -1.376 1.270 4.477
C -0.581 -1.014 -2.834
C 0.479 -2.625 -1.217
C -1.706 1.447 3.452
O -1.390 -2.135 0.206
H 1.082 2.807 2.329
C 1.717 -0.675 -2.227
H 0.280 -1.163 3.507
H -1.096 -1.551 2.466
H -1.423 0.451 -4.169
C 0.550 -1.428 -2.132

Cc1ccc(CC(=O)SC[C@@H]2CO2)cc1, C12H14O2S

Rotational constants (GHz): 0.843, 0.300, 0.264

29
Cc1ccc(CC(=O)SC[C@@H]2CO2)cc1 C12H14O2S
C -1.548 -1.963 -0.942
H 0.170 -0.493 3.010
H -4.367 -2.101 -1.722
O 3.412 2.694 -1.472
C -2.666 -1.134 -0.836
H -3.592 0.394 0.347
H 0.329 -2.569 -0.097
C -1.724 -0.220 1.200
H 2.975 0.606 -1.436
H 3.423 2.969 1.392
C 2.518 1.575 -1.586
C -2.737 -0.262 0.247
H -3.366 -1.220 -2.867
H -1.469 -2.645 -1.779
C -0.617 -1.055 1.093
H 1.641 3.229 -0.441
H -1.795 0.472 2.030
C 1.664 -0.214 1.491
O 2.462 -0.705 0.732
H -4.432 -0.342 -1.770
C 2.986 2.107 0.890
C 2.436 2.491 -0.453
S 1.684 1.492 1.978
H 1.795 1.656 -2.387
H 0.874 -1.980 2.340
C 0.507 -0.983 2.098
C -3.768 -1.199 -1.855
C -0.536 -1.927 0.007
H 3.740 1.328 0.788